Vibrations (computed, gas phase, harmonic)

c1cc(O[C@H]2CC[C@H]3CCCCN[C@@H]32)nnn1, C12H18N4O

Harmonic vibrations (cm^-1): 37, 55, 64, 94, 133, 169, 189, 211, 262, 267, 311, 349, 361, 371, 393, 447, 467, 524, 544, 572, 578, 627, 680, 690, 768, 796, 813, 841, 857, 862, 877, 904, 921, 946, 957, 990, 992, 1006, 1008, 1019, 1032, 1055, 1075, 1078, 1092, 1100, 1117, 1129, 1163, 1173, 1182, 1192, 1220, 1229, 1251, 1272, 1288, 1297, 1306, 1318, 1329, 1333, 1347, 1354, 1363, 1373, 1386, 1392, 1397, 1406, 1428, 1459, 1484, 1487, 1493, 1501, 1506, 1513, 1525, 1582, 1620, 2926, 2935, 3018, 3026, 3029, 3034, 3038, 3059, 3059, 3073, 3079, 3080, 3100, 3102, 3121, 3206, 3227, 3497
Zero-point energy: 792.0 kJ/mol
Entropy at 298.15 K (vibrations below 60 cm^-1 counted as 60): 497.2 J/(mol K)
Rotational constants (GHz): 0.807, 0.321, 0.265

CC(=O)N[C@H]1CCCCC[C@H]1OC(=O)c1ncncn1, C13H18N4O3

Harmonic vibrations (cm^-1): 17, 26, 45, 52, 57, 78, 91, 92, 130, 151, 178, 206, 237, 266, 278, 289, 333, 344, 370, 388, 399, 412, 444, 515, 536, 547, 575, 609, 663, 693, 714, 724, 748, 755, 801, 856, 862, 884, 891, 896, 933, 974, 979, 986, 1007, 1010, 1028, 1044, 1045, 1061, 1084, 1099, 1132, 1151, 1152, 1178, 1182, 1201, 1221, 1235, 1264, 1276, 1277, 1293, 1298, 1337, 1356, 1359, 1378, 1382, 1393, 1400, 1402, 1406, 1416, 1423, 1424, 1477, 1482, 1486, 1492, 1494, 1499, 1503, 1515, 1550, 1591, 1604, 1734, 1790, 3026, 3033, 3035, 3040, 3045, 3057, 3072, 3073, 3076, 3079, 3085, 3091, 3098, 3144, 3145, 3197, 3200, 3622
Zero-point energy: 827.0 kJ/mol
Entropy at 298.15 K (vibrations below 60 cm^-1 counted as 60): 591.3 J/(mol K)
Rotational constants (GHz): 0.535, 0.218, 0.178

CC(=O)N[C@H]1CCCCC[C@@H]1OC(=O)c1ncncn1, C13H18N4O3

Harmonic vibrations (cm^-1): 21, 24, 39, 55, 71, 75, 89, 97, 117, 168, 172, 211, 236, 252, 272, 311, 335, 345, 356, 389, 393, 444, 462, 488, 496, 526, 561, 589, 642, 676, 694, 724, 746, 790, 824, 852, 858, 871, 876, 917, 945, 978, 980, 988, 1007, 1010, 1018, 1044, 1048, 1062, 1088, 1099, 1129, 1152, 1168, 1173, 1178, 1197, 1220, 1227, 1256, 1276, 1278, 1294, 1309, 1338, 1355, 1361, 1377, 1387, 1394, 1402, 1403, 1406, 1412, 1423, 1434, 1475, 1480, 1480, 1488, 1494, 1497, 1501, 1506, 1556, 1591, 1603, 1737, 1784, 3014, 3023, 3030, 3036, 3042, 3048, 3056, 3068, 3078, 3078, 3084, 3093, 3108, 3136, 3154, 3197, 3200, 3609
Zero-point energy: 826.2 kJ/mol
Entropy at 298.15 K (vibrations below 60 cm^-1 counted as 60): 591.5 J/(mol K)
Rotational constants (GHz): 0.497, 0.218, 0.169